Computed bond strengths of O=CCC(=O)N=CB(O)O (gas phase, 298.15 K, some bonds left out, from a machine-learned potential, ±0.5 kcal/mol):

| bond | radicals formed | bond dissociation enthalpy (kcal/mol) |
| --- | --- | --- |
| C-C | formyl radical, [CH]=O + [CH2]C(=O)N=CB(O)O | 76.1 |
| C-C | [CH2]C=O + O=[C]N=CB(O)O | 56.7 |
| C-N | O=[C]CC=O + [N]=CB(O)O | 72.8 |
| C-B | [CH]=NC(=O)CC=O + O[B]O | 104.0 |
| C-H | O=[C]CC(=O)N=CB(O)O + hydrogen atom, [H] | 89.4 |
| C-H | O=C[CH]C(=O)N=CB(O)O + hydrogen atom, [H] | 90.0 |
| C-H | O=CCC(=O)N=[C]B(O)O + hydrogen atom, [H] | 93.9 |
| O-H | [O]B(O)C=NC(=O)CC=O + hydrogen atom, [H] | 114.7 |